Conformers, calculated (gas phase, atoms numbered as in the SMILES, hydrogens last, ±0.4 kJ/mol)

Sc1ncccc1Cl:

conformer: shape | relative energy (kJ/mol)
1: H9-S1-C2-N3 0° | 0.0
2: H9-S1-C2-N3 180° | 3.9

[N-]=[N+]=Cc1ncccc1C(N)=O:

1: N2-C3-C4-N5 3°; C8-C9-C10-N11 -28°; C9-C10-N11-H17 -173° | 0.0
2: N2-C3-C4-N5 -2°; C8-C9-C10-N11 147°; C9-C10-N11-H17 -20° | 5.9
3: N2-C3-C4-N5 -166°; C8-C9-C10-N11 43°; C9-C10-N11-H17 22° | 17.3
4: N2-C3-C4-N5 151°; C8-C9-C10-N11 136°; C9-C10-N11-H17 1° | 18.2

2-azidocarbonylpyridine, [N-]=[N+]=NC(=O)c1ccccn1:

1: N2-N3-C4-O5 0°; N3-C4-C6-C7 -178° | 0.0
2: N2-N3-C4-O5 0°; N3-C4-C6-C7 0° | 6.8

[N-]=[N+]=NC(=O)c1ncccc1O:

1: N2-N3-C4-O5 0°; N3-C4-C6-N7 0°; C10-C11-O12-H16 180°; hydrogen bond O12-H···O5 1.74 Å | 0.0
2: N2-N3-C4-O5 0°; N3-C4-C6-N7 -179°; C10-C11-O12-H16 180°; hydrogen bond O12-H···N3 1.81 Å | 23.9